**Conformers (calculated, isolated molecules, atoms numbered as in the SMILES, hydrogens last, ±0.1 kcal/mol)**

**O/N=C/n1ccnn1**

conformer	shape	ΔE (kcal/mol)
1	H9-O1-N2-C3 -180°; N2-C3-N4-C5 0°	0.00
2	H9-O1-N2-C3 180°; N2-C3-N4-C5 -178°	4.70

12
O/N=C/n1ccnn1 conformer 1, 0.00 kcal/mol
O 1.1105 2.6747 1.2509
N 0.4049 1.7722 0.4557
C 0.6966 0.5823 0.7895
N 0.0951 -0.4754 0.1104
C -0.8035 -0.4719 -0.9050
C -1.0199 -1.7977 -1.1536
N -0.2588 -2.5399 -0.2951
N 0.4148 -1.7418 0.4686
H 0.8158 3.5241 0.9156
H 1.3872 0.2965 1.5715
H -1.1811 0.4383 -1.3293
H -1.6614 -2.2615 -1.8790

12
O/N=C/n1ccnn1 conformer 2, 4.70 kcal/mol
O -1.3860 1.8928 2.2236
N -1.3905 1.1429 1.0465
C -0.2394 0.6389 0.8697
N 0.0275 -0.1593 -0.2466
C 1.2067 -0.7747 -0.5247
C 0.9764 -1.4224 -1.7034
N -0.3109 -1.1782 -2.0877
N -0.8862 -0.4163 -1.2118
H -2.2860 2.2241 2.2583
H 0.5925 0.7863 1.5477
H 2.0626 -0.6986 0.1193
H 1.6332 -2.0355 -2.2910

**O/N=C\n1ccnn1**

conformer	shape	ΔE (kcal/mol)
1	H9-O1-N2-C3 -180°; N2-C3-N4-C5 0°	0.00
2	H9-O1-N2-C3 0°; N2-C3-N4-C5 179°; hydrogen bond O1-H···N8 1.80 Å	2.88
3	H9-O1-N2-C3 -180°; N2-C3-N4-C5 179°	6.35

12
O/N=C\n1ccnn1 conformer 1, 0.00 kcal/mol
O 1.3212 -1.3461 -1.2673
N 0.6220 -0.4784 -2.1091
C -0.1465 0.3127 -1.4742
N -0.3661 0.4158 -0.1013
C 0.1196 -0.2441 0.9875
C -0.5030 0.3545 2.0435
N -1.3294 1.3378 1.5750
N -1.2516 1.3787 0.2897
H 1.8397 -1.8580 -1.8921
H -0.7227 1.0179 -2.0507
H 0.8303 -1.0397 0.9054
H -0.4136 0.1488 3.0935

12
O/N=C\n1ccnn1 conformer 2, 2.88 kcal/mol
O 1.4998 1.5587 1.7397
N 1.3927 1.9759 0.4454
C 0.7154 1.2847 -0.3848
N 0.0156 0.0831 -0.1555
C -0.7157 -0.6274 -1.0492
C -1.1856 -1.6929 -0.3319
N -0.7335 -1.5959 0.9480
N -0.0104 -0.5263 1.0531
H 1.0060 0.7208 1.8510
H 0.6539 1.6488 -1.3978
H -0.8289 -0.3211 -2.0720
H -1.8092 -2.5085 -0.6460

12
O/N=C\n1ccnn1 conformer 3, 6.35 kcal/mol
O 0.8865 2.1087 1.2885
N 1.5937 0.9302 1.4260
C 1.1093 -0.0528 0.7798
N -0.0187 -0.1361 -0.0470
C -0.4039 -1.2711 -0.6965
C -1.5270 -0.9110 -1.3761
N -1.7836 0.4075 -1.1212
N -0.8824 0.8806 -0.3243
H 1.3970 2.7139 1.8325
H 1.6461 -0.9840 0.8719
H 0.1418 -2.1923 -0.6143
H -2.1587 -1.4938 -2.0194

**O/N=C/n1cnc2c1CCCNCN2**

conformer	shape	ΔE (kcal/mol)
1	H15-O1-N2-C3 180°; N2-C3-N4-C5 175°	0.00
2	H15-O1-N2-C3 179°; N2-C3-N4-C5 -4°	0.13
3	H15-O1-N2-C3 -180°; N2-C3-N4-C5 4°	1.61
4	H15-O1-N2-C3 -179°; N2-C3-N4-C5 -174°	1.78
5	H15-O1-N2-C3 -179°; N2-C3-N4-C5 -172°	2.03

**O/N=C\n1cnc2c1CCCNCN2**

conformer	shape	ΔE (kcal/mol)
1	H15-O1-N2-C3 179°; N2-C3-N4-C5 3°	0.00
2	H15-O1-N2-C3 -179°; N2-C3-N4-C5 -7°	1.52
3	H15-O1-N2-C3 180°; N2-C3-N4-C5 3°	1.75
4	H15-O1-N2-C3 178°; N2-C3-N4-C5 15°	2.71
5	H15-O1-N2-C3 177°; N2-C3-N4-C5 -130°	3.12

**O/N=C/n1cnc2ccc(Oc3ccc4c(c3)CCCC4)cc21**

conformer	shape	ΔE (kcal/mol)
1	H24-O1-N2-C3 -180°; N2-C3-N4-C5 180°; C9-C10-O11-C12 175°; C10-O11-C12-C13 -87°	0.00
2	H24-O1-N2-C3 -179°; N2-C3-N4-C5 -179°; C9-C10-O11-C12 -155°; C10-O11-C12-C13 -126°	0.10
3	H24-O1-N2-C3 180°; N2-C3-N4-C5 -179°; C9-C10-O11-C12 151°; C10-O11-C12-C13 138°	0.11
4	H24-O1-N2-C3 -179°; N2-C3-N4-C5 -180°; C9-C10-O11-C12 -117°; C10-O11-C12-C13 -164°	0.43
5	H24-O1-N2-C3 180°; N2-C3-N4-C5 179°; C9-C10-O11-C12 -92°; C10-O11-C12-C13 -178°	0.44

**O/N=C/n1cncc1C(F)F**

conformer	shape	ΔE (kcal/mol)
1	H12-O1-N2-C3 -179°; N2-C3-N4-C5 0°; C7-C8-C9-F10 -121°	0.00
2	H12-O1-N2-C3 -178°; N2-C3-N4-C5 171°; C7-C8-C9-F10 107°	1.15
3	H12-O1-N2-C3 -180°; N2-C3-N4-C5 14°; C7-C8-C9-F10 123°	1.82
4	H12-O1-N2-C3 180°; N2-C3-N4-C5 -180°; C7-C8-C9-F10 -120°	2.93

16
O/N=C/n1cncc1C(F)F conformer 1, 0.00 kcal/mol
O -2.8333 -0.7356 1.9300
N -2.2722 -0.5744 0.6624
C -1.0431 -0.2728 0.7723
N -0.2917 -0.0653 -0.3884
C -0.7236 -0.1517 -1.6850
N 0.2303 0.1015 -2.5428
C 1.3435 0.3669 -1.7802
C 1.0497 0.2713 -0.4518
C 1.9188 0.4660 0.7238
F 1.9761 -0.6605 1.4907
F 1.4368 1.4461 1.5407
H -3.7419 -0.9687 1.7281
H -0.5285 -0.1638 1.7175
H -1.7430 -0.4022 -1.9174
H 2.2916 0.6114 -2.2266
H 2.9304 0.7320 0.4266

16
O/N=C/n1cncc1C(F)F conformer 2, 1.15 kcal/mol
O 1.1707 -2.7153 -1.5327
N 0.5318 -1.7717 -0.7257
C 0.9866 -0.6132 -0.9801
N 0.5068 0.5015 -0.3010
C 1.0697 1.7491 -0.4007
N 0.4857 2.6238 0.3690
C -0.5148 1.9255 1.0092
C -0.5265 0.6189 0.6167
C -1.4550 -0.4782 0.9976
F -2.2853 -0.7817 -0.0368
F -2.2334 -0.0349 2.0159
H 0.7337 -3.5333 -1.2853
H 1.7610 -0.4233 -1.7139
H 1.9066 1.9335 -1.0531
H -1.1741 2.3956 1.7158
H -0.9636 -1.3964 1.3051

16
O/N=C/n1cncc1C(F)F conformer 3, 1.82 kcal/mol
O -1.7189 2.9391 -0.9014
N -1.7709 1.6491 -0.3715
C -0.6183 1.1161 -0.4274
N -0.4548 -0.1974 0.0163
C -1.4410 -1.1152 0.2741
N -0.9556 -2.2603 0.6712
C 0.4125 -2.0980 0.6795
C 0.7453 -0.8401 0.2737
C 2.0661 -0.1758 0.1598
F 2.2742 0.2707 -1.1151
F 3.0349 -1.0717 0.4417
H -2.6250 3.2405 -0.8061
H 0.2564 1.6177 -0.8220
H -2.4785 -0.8703 0.1345
H 1.0799 -2.8873 0.9732
H 2.1937 0.6830 0.8193

16
O/N=C/n1cncc1C(F)F conformer 4, 2.93 kcal/mol
O -0.9887 3.0894 -0.8446
N -0.7917 1.8280 -0.2807
C 0.1351 1.2246 -0.9009
N 0.5314 -0.0616 -0.5326
C 1.5325 -0.7335 -1.1844
N 1.7569 -1.9191 -0.6877
C 0.8581 -2.0377 0.3452
C 0.0896 -0.9149 0.4686
C -0.9798 -0.6890 1.4683
F -2.1885 -0.4703 0.8914
F -0.7204 0.3746 2.2707
H -1.7020 3.4431 -0.3089
H 0.6725 1.6523 -1.7393
H 2.0519 -0.2871 -2.0157
H 0.8076 -2.9262 0.9507
H -1.0645 -1.5725 2.1000